# Vibrations, calculated (gas phase, harmonic)

## OCC/C=C/c1cccc(B(O)O)c1, C10H13BO3

Vibrational wavenumbers, cm⁻¹: 17, 20, 56, 77, 96, 138, 154, 190, 252, 290, 313, 346, 373, 390, 410, 460, 477, 494, 532, 536, 592, 628, 683, 714, 728, 804, 830, 877, 895, 910, 927, 946, 993, 996, 1007, 1012, 1022, 1033, 1093, 1109, 1127, 1145, 1195, 1206, 1225, 1239, 1306, 1318, 1343, 1356, 1364, 1382, 1392, 1408, 1429, 1461, 1481, 1520, 1527, 1626, 1649, 1703, 3005, 3035, 3092, 3108, 3129, 3134, 3142, 3180, 3193, 3205, 3805, 3860, 3898
Zero-point energy: 5.989 eV
Entropy at 298.15 K (vibrations below 60 cm^-1 counted as 60): 497.1 J/(mol K)
Rotational constants (GHz): 1.408, 0.269, 0.238

## OCC/C=C\c1cccc(B(O)O)c1, C10H13BO3

Vibrational wavenumbers, cm⁻¹: 36, 77, 101, 108, 128, 156, 174, 208, 254, 288, 322, 355, 411, 416, 442, 455, 480, 545, 546, 591, 662, 689, 709, 720, 735, 757, 816, 828, 894, 925, 947, 991, 1004, 1005, 1009, 1018, 1026, 1048, 1071, 1091, 1106, 1150, 1185, 1193, 1219, 1252, 1283, 1313, 1333, 1356, 1382, 1385, 1410, 1420, 1441, 1464, 1502, 1520, 1535, 1619, 1653, 1678, 3043, 3047, 3093, 3118, 3146, 3168, 3171, 3187, 3201, 3254, 3746, 3841, 3862
Zero-point energy: 6.033 eV
Entropy at 298.15 K (vibrations below 60 cm^-1 counted as 60): 476.9 J/(mol K)
Rotational constants (GHz): 0.803, 0.588, 0.348

## CO[C@@H]1COC(=O)[C@H]1c1ccc(C)cc1, C12H14O3

Vibrational wavenumbers, cm⁻¹: 18, 36, 43, 59, 95, 127, 155, 185, 192, 244, 283, 323, 348, 412, 413, 437, 467, 519, 572, 579, 648, 654, 702, 730, 798, 819, 850, 867, 915, 943, 963, 982, 1009, 1023, 1041, 1065, 1086, 1101, 1118, 1135, 1160, 1183, 1186, 1205, 1209, 1225, 1231, 1244, 1267, 1297, 1332, 1346, 1368, 1382, 1418, 1421, 1449, 1486, 1497, 1502, 1502, 1518, 1529, 1558, 1624, 1668, 1854, 2998, 3014, 3038, 3040, 3068, 3085, 3107, 3129, 3149, 3150, 3165, 3167, 3182, 3185
Zero-point energy: 6.515 eV
Entropy at 298.15 K (vibrations below 60 cm^-1 counted as 60): 502.0 J/(mol K)
Rotational constants (GHz): 1.037, 0.398, 0.325